**Isomers (computed, gas phase, 298.15 K)**

**C10H8BrCl (±0.5 kcal/mol)**

isomer: relative enthalpy (kcal/mol)
Clc1ccc(CC=C=CBr)cc1: 19.3
Clc1ccc(C=C=CCBr)cc1: 14.0
Clc1ccc(/C=C/C=C\Br)cc1: 0.0
Clc1ccc(C2=C[C@H](Br)C2)cc1: 7.3

**C9H14 (±0.4 kcal/mol)**

CC#C/C=C\CC(C)C: 7.4
C=CC/C=C/C=C/CC: 0.0
C#CCC/C=C/C(C)C: 14.3
C(=C\C1CC1)/CC1CC1: 18.2
C=C/C=C/CC1CCC1: 5.6
C#C/C=C\CC(C)(C)C: 9.4

**C13H22N2O4S (±0.3 kcal/mol)**

CNC#C[C@H]1[C@H](C(C)=O)C[C@@H](N)C[C@H]1S(=O)(=O)COC: 1.7
CNC#C[C@H]1[C@H](C(C)=O)C[C@H](N)C[C@@H]1S(=O)(=O)COC: 0.6
CNC#C[C@H]1[C@H](C(C)=O)C[C@@H](N)C[C@@H]1S(=O)(=O)COC: 0.0
CNC#C[C@H]1[C@H](C(C)=O)C[C@H](N)C[C@H]1S(=O)(=O)COC: 1.4

**C12H21N3OS2 (±0.8 kcal/mol)**

O=C(N[C@H]1C[C@@H]2CSCN[C@H]2C1)[C@H]1CNCSC1: 0.0
CO[C@H]1C[C@@H]1N(C)CSc1nc(C(C)(C)C)ns1: 39.7

**C11H11FO2 (±0.2 kcal/mol)**

O=C[C@H](/C=C/c1ccc(F)cc1)CO: 0.0
O=C[C@H](/C=C\c1ccc(F)cc1)CO: 2.6

**C16H17N3OS (±0.3 kcal/mol)**

O=C(N[C@H]1CC[C@@H]2CS[C@@H]2C1)c1ncc2ccccc2n1: 0.8
O=C(N[C@H]1CC[C@H]2CS[C@@H]2C1)c1ncc2ccccc2n1: 5.9
O=C(N[C@H]1CC[C@H]2CS[C@H]2C1)c1ncc2ccccc2n1: 0.0
O=C(N[C@H]1CC[C@@H]2CS[C@H]2C1)c1ncc2ccccc2n1: 5.1